Effects of one substituent (computed, isolated molecules, 298.15 K, ±3 kJ/mol)

Bond dissociation enthalpy

substituent: molecule, product, bond dissociation enthalpy (kJ/mol)
amino: NCNC(=O)c1cccc(Cc2ccccc2)c1, NCNC(=O)c1[c]ccc(Cc2ccccc2)c1 + [H], 464.4
fluoro: O=C(NCF)c1cccc(Cc2ccccc2)c1, O=C(NCF)c1[c]ccc(Cc2ccccc2)c1 + [H], 465.3
methyl: CCNC(=O)c1cccc(Cc2ccccc2)c1, CCNC(=O)c1[c]ccc(Cc2ccccc2)c1 + [H], 465.3
H: CNC(=O)c1cccc(Cc2ccccc2)c1, CNC(=O)c1[c]ccc(Cc2ccccc2)c1 + [H], 465.4
mercapto: O=C(NCS)c1cccc(Cc2ccccc2)c1, O=C(NCS)c1[c]ccc(Cc2ccccc2)c1 + [H], 465.4
chloro: O=C(NCCl)c1cccc(Cc2ccccc2)c1, O=C(NCCl)c1[c]ccc(Cc2ccccc2)c1 + [H], 465.7
bromo: O=C(NCBr)c1cccc(Cc2ccccc2)c1, O=C(NCBr)c1[c]ccc(Cc2ccccc2)c1 + [H], 466.6
hydroxy: O=C(NCO)c1cccc(Cc2ccccc2)c1, O=C(NCO)c1[c]ccc(Cc2ccccc2)c1 + [H], 467.9

Proton affinity

substituent: molecule, product, proton affinity (kJ/mol)
fluoro: O=C(NC(F)Cc1ccccc1)c1ccccc1, [OH+]=C(NC(F)Cc1ccccc1)c1ccccc1, 901.4
chloro: O=C(NC(Cl)Cc1ccccc1)c1ccccc1, [OH+]=C(NC(Cl)Cc1ccccc1)c1ccccc1, 901.7
bromo: O=C(NC(Br)Cc1ccccc1)c1ccccc1, [OH+]=C(NC(Br)Cc1ccccc1)c1ccccc1, 902.7
hydroxy: O=C(NC(O)Cc1ccccc1)c1ccccc1, OC(Cc1ccccc1)NC(=[OH+])c1ccccc1, 904.7
mercapto: O=C(NC(S)Cc1ccccc1)c1ccccc1, [OH+]=C(NC(S)Cc1ccccc1)c1ccccc1, 911.5
H: O=C(NCCc1ccccc1)c1ccccc1, [OH+]=C(NCCc1ccccc1)c1ccccc1, 926.9
methyl: CC(Cc1ccccc1)NC(=O)c1ccccc1, CC(Cc1ccccc1)NC(=[OH+])c1ccccc1, 931.7
amino: NC(Cc1ccccc1)NC(=O)c1ccccc1, NC(Cc1ccccc1)NC(=[OH+])c1ccccc1, 939.0